## Conformers (calculated, gas phase, atoms numbered as in the SMILES, hydrogens last, ±0.4 kJ/mol)

### O=C(O)CSCc1ccccc1

conformer	shape	energy above the lowest (kJ/mol)
1	O1-C2-O3-H13 2°; O1-C2-C4-S5 -84°; C2-C4-S5-C6 72°; C4-S5-C6-C7 61°; S5-C6-C7-C8 -109°	0.0
2	O1-C2-O3-H13 1°; O1-C2-C4-S5 18°; C2-C4-S5-C6 -65°; C4-S5-C6-C7 -50°; S5-C6-C7-C8 110°	3.9
3	O1-C2-O3-H13 2°; O1-C2-C4-S5 -87°; C2-C4-S5-C6 72°; C4-S5-C6-C7 -179°; S5-C6-C7-C8 -87°	8.9
4	O1-C2-O3-H13 174°; O1-C2-C4-S5 -162°; C2-C4-S5-C6 81°; C4-S5-C6-C7 -66°; S5-C6-C7-C8 99°	10.2
5	O1-C2-O3-H13 4°; O1-C2-C4-S5 -124°; C2-C4-S5-C6 60°; C4-S5-C6-C7 -78°; S5-C6-C7-C8 -61°	10.9

### OB(O)N1CCc2nc(Cl)sc21

conformer	shape	energy above the lowest (kJ/mol)
1	H13-O1-B2-O3 -180°; O1-B2-O3-H14 0°; O1-B2-N4-C5 -4°	0.0
2	H13-O1-B2-O3 173°; O1-B2-O3-H14 -2°; O1-B2-N4-C5 176°	2.5

### N=C(CC(=O)O)Cc1ccccc1

conformer	shape	energy above the lowest (kJ/mol)
1	N1-C2-C3-C4 16°; C2-C3-C4-O5 166°; C3-C4-O6-H17 5°; N1-C2-C7-C8 3°; C2-C7-C8-C9 -88°; hydrogen bond O6-H···N1 1.72 Å	0.0
2	N1-C2-C3-C4 -18°; C2-C3-C4-O5 -163°; C3-C4-O6-H17 -7°; N1-C2-C7-C8 -121°; C2-C7-C8-C9 69°; hydrogen bond O6-H···N1 1.73 Å	5.5
3	N1-C2-C3-C4 123°; C2-C3-C4-O5 0°; C3-C4-O6-H17 179°; N1-C2-C7-C8 134°; C2-C7-C8-C9 -71°	8.7
4	N1-C2-C3-C4 -124°; C2-C3-C4-O5 -2°; C3-C4-O6-H17 180°; N1-C2-C7-C8 -128°; C2-C7-C8-C9 -108°	12.1

### NN[C@]1(C(=O)O)CCCN1

conformer	shape	energy above the lowest (kJ/mol)
1	H11-N1-N2-C3 -156°; N1-N2-C3-C4 -57°; N2-C3-C4-O5 -35°; C3-C4-O6-H14 -9°; hydrogen bond O6-H···N10 1.92 Å	0.0
2	H11-N1-N2-C3 86°; N1-N2-C3-C4 -78°; N2-C3-C4-O5 151°; C3-C4-O6-H14 8°; hydrogen bond N1-H···N10 2.26 Å; hydrogen bond N10-H···O5 2.20 Å	5.4
3	H11-N1-N2-C3 -91°; N1-N2-C3-C4 165°; N2-C3-C4-O5 -58°; C3-C4-O6-H14 -6°; hydrogen bond O6-H···N10 1.85 Å	16.4
4	H11-N1-N2-C3 -154°; N1-N2-C3-C4 -62°; N2-C3-C4-O5 -15°; C3-C4-O6-H14 177°	19.3
5	H11-N1-N2-C3 -87°; N1-N2-C3-C4 -171°; N2-C3-C4-O5 -131°; C3-C4-O6-H14 178°	22.5